Conformers, calculated (gas phase, atoms numbered as in the SMILES, hydrogens last, ±0.4 kJ/mol):

**C1CC[C@@H]2NNCCC[C@H]2C1**

{"conformer": "1", "shape": "N5 on C4 equatorial; C9 on C10 equatorial", "relative_energy_kj_per_mol": 0.0}
{"conformer": "2", "shape": "N5 on C4 equatorial; C9 on C10 equatorial", "relative_energy_kj_per_mol": 12.7}
{"conformer": "3", "shape": "N5 on C4 equatorial; C9 on C10 equatorial", "relative_energy_kj_per_mol": 20.2}
{"conformer": "4", "shape": "N5 on C4 equatorial; C9 on C10 equatorial", "relative_energy_kj_per_mol": 21.2}
{"conformer": "5", "shape": "N5 on C4 equatorial; C9 on C10 equatorial", "relative_energy_kj_per_mol": 25.2}

**C[C@@H]1COCCCO[C@@H]1/C=N/O**

{"conformer": "1", "shape": "O8-C9-C10-N11 127°; C10-N11-O12-H27 -180°", "relative_energy_kj_per_mol": 0.0}
{"conformer": "2", "shape": "O8-C9-C10-N11 5°; C10-N11-O12-H27 179°", "relative_energy_kj_per_mol": 8.0}
{"conformer": "3", "shape": "O8-C9-C10-N11 132°; C10-N11-O12-H27 179°", "relative_energy_kj_per_mol": 10.0}
{"conformer": "4", "shape": "O8-C9-C10-N11 130°; C10-N11-O12-H27 178°", "relative_energy_kj_per_mol": 10.8}

**C[C@@H]1COCCCO[C@@H]1/C=N\O**

{"conformer": "1", "shape": "O8-C9-C10-N11 159°; C10-N11-O12-H27 -178°", "relative_energy_kj_per_mol": 0.0}
{"conformer": "2", "shape": "O8-C9-C10-N11 161°; C10-N11-O12-H27 -177°", "relative_energy_kj_per_mol": 0.6}
{"conformer": "3", "shape": "O8-C9-C10-N11 -23°; C10-N11-O12-H27 8°; hydrogen bond O12-H···O8 1.77 Å", "relative_energy_kj_per_mol": 14.3}
{"conformer": "4", "shape": "O8-C9-C10-N11 -31°; C10-N11-O12-H27 -180°", "relative_energy_kj_per_mol": 22.4}

**C[C@@H]1COCCCO[C@H]1/C=N/O**

{"conformer": "1", "shape": "O8-C9-C10-N11 -127°; C10-N11-O12-H27 -179°", "relative_energy_kj_per_mol": 0.0}
{"conformer": "2", "shape": "O8-C9-C10-N11 119°; C10-N11-O12-H27 180°", "relative_energy_kj_per_mol": 2.5}
{"conformer": "3", "shape": "O8-C9-C10-N11 119°; C10-N11-O12-H27 179°", "relative_energy_kj_per_mol": 3.3}
{"conformer": "4", "shape": "O8-C9-C10-N11 -119°; C10-N11-O12-H27 -179°", "relative_energy_kj_per_mol": 4.3}
{"conformer": "5", "shape": "O8-C9-C10-N11 -125°; C10-N11-O12-H27 -179°", "relative_energy_kj_per_mol": 5.3}